## Electron affinities of radicals (computed, gas phase, 298.15 K, ±1.8 kJ/mol)

| radical | anion | electron affinity (kJ/mol) |
| --- | --- | --- |
| [O]Cc1nnon1 | [O-]Cc1nnon1 | 262 |
| [O]Cc1nnsn1 | [O-]Cc1nnsn1 | 243 |
| [O]Cc1nsnc1F | [O-]Cc1nsnc1F | 249 |
| [O]Cn1ccnc1 | [O-]Cn1ccnc1 | 278 |